**Reaction energies (calculated, isolated molecules, 298.15 K, ±4 kJ/mol)**

reaction	reaction enthalpy (kJ/mol)	ΔG (kJ/mol)
CCc1ccc2nc(C(F)(F)F)[nH]c2c1 + chlorine (ClCl) ⇌ CCc1cc(Cl)c2nc(C(F)(F)F)[nH]c2c1 + hydrogen chloride (Cl)	-116.6	-114.4
CCc1ccc2nc(C(F)(F)F)[nH]c2c1 + chlorine (ClCl) ⇌ FC(F)(F)c1nc2ccc(CCCl)cc2[nH]1 + hydrogen chloride (Cl)	-119.6	-117.0
CC(=O)OC(C)(C)Cc1ccccc1 + nitric acid (O[N+](=O)[O-]) ⇌ CC(=O)OC(C)(C)Cc1ccc([N+](=O)[O-])cc1 + water (O)	-130.0	-123.5
CC(=O)OC(C)(C)Cc1ccccc1 + nitric acid (O[N+](=O)[O-]) ⇌ CC(=O)OC(C)(C)Cc1cccc([N+](=O)[O-])c1 + water (O)	-131.0	-123.4
N#CC1CCC(SCC=O)C1S(N)(=O)=O + chlorine (ClCl) ⇌ N#CC1CCC(SC(Cl)C=O)C1S(N)(=O)=O + hydrogen chloride (Cl)	-102.7	-98.8
N#CC1CCC(SCC=O)C1S(N)(=O)=O + methane (C) ⇌ formaldehyde (C=O) + CCSC1CCC(C#N)C1S(N)(=O)=O	40.6	33.5